**Computed isomers of C7H12O4S (gas phase, 298.15 K, ±0.2 kcal/mol)**

| isomer | ΔH relative to the lowest isomer listed (kcal/mol) |
| --- | --- |
| CC(=O)[C@@H]1C[C@@H](S(C)(=O)=O)CO1 | 0.3 |
| CC(=O)[C@@H]1C[C@H](S(C)(=O)=O)CO1 | 0.0 |